Calculated bonds broken and formed (gas phase, 298.15 K, bond dissociation enthalpies in kcal/mol, from a machine-learned potential, ±0.5 kcal/mol):

CN(C)C(=O)CCC#N + chloromethane (CCl) -> trimethylamine (CN(C)C) + N#CCCC(=O)Cl
Broken: N-C in CN(C)C(=O)CCC#N 92.3, C-Cl in chloromethane (CCl) 83.6
Formed: N-C in trimethylamine (CN(C)C) 78.8, C-Cl in N#CCCC(=O)Cl 84.1
ΔH = 175.9 - 162.9 = 13.0 kcal/mol

CN(C)C(=O)CCO + hydrogen chloride (Cl) -> OCCCl + N,N-dimethylformamide (CN(C)C=O)
Broken: C-C in CN(C)C(=O)CCO 88.7, Cl-H in hydrogen chloride (Cl) 103.0
Formed: C-Cl in OCCCl 86.0, C-H in N,N-dimethylformamide (CN(C)C=O) 94.3
ΔH = 191.7 - 180.3 = 11.4 kcal/mol

CN(C)C(=O)CN + chlorine (ClCl) -> CN(C)C(=O)Cl + NCCl
Broken: C-C in CN(C)C(=O)CN 78.3, Cl-Cl in chlorine (ClCl) 57.8
Formed: C-Cl in CN(C)C(=O)Cl 82.5, C-Cl in NCCl 81.9
ΔH = 136.1 - 164.4 = -28.3 kcal/mol